# Tautomers (computed, gas phase, 298.15 K, machine-learned potential, ±0.8 kcal/mol)

tautomer A: tautomer B, ΔH (A to B) (kcal/mol), ΔG (A to B) (kcal/mol)
COC(=O)c1ccc2ccc(=N)cc-2[nH]1: COC(=O)c1ccc2ccc(N)cc2n1, -20.9, -20.9
COC(=O)c1ccc2ccc(N=C(C)O)cc2n1: COC(=O)c1ccc2ccc(NC(C)=O)cc2n1, -9.5, -10.1
COC(=O)c1ccc2ccc(=NC(C)=O)cc-2[nH]1: COC(=O)c1ccc2ccc(NC(C)=O)cc2n1, -22.8, -23.0
C=C(O)N=c1ccc2ccc(C(=O)OC)[nH]c-2c1: COC(=O)c1ccc2ccc(NC(C)=O)cc2n1, -39.9, -40.7
C=C(O)Nc1ccc2ccc(C(=O)OC)nc2c1: COC(=O)c1ccc2ccc(NC(C)=O)cc2n1, -23.8, -24.4